**Calculated bond lengths and angles (gas phase, atoms numbered as in the SMILES, hydrogens last)**

C=C[C@@H]1OCC[C@@]2(C(N)=O)[C@@H]1OC[C@H](C)[C@@H]2C(C)=O:

bond: length (Å)
C1=C2: 1.329
C2-C3: 1.496
C3-O4: 1.408
O4-C5: 1.417
C5-C6: 1.518
C6-C7: 1.535
C7-C8: 1.539
C8-N9: 1.362
C8=O10: 1.219
C7-C11: 1.544
C11-O12: 1.412
O12-C13: 1.415
C13-C14: 1.519
C14-C15: 1.523
C14-C16: 1.543
C16-C17: 1.523
C17-C18: 1.502
C17=O19: 1.217
C11-C3: 1.532
C16-C7: 1.559

angle: value (degrees)
C1-C2-C3: 124.7
C2-C3-O4: 109.7
C2-C3-C11: 111.0
O4-C3-C11: 111.8
C3-O4-C5: 111.4
O4-C5-C6: 111.3
C5-C6-C7: 110.7
C6-C7-C8: 107.7
C6-C7-C11: 107.6
C6-C7-C16: 109.5
C8-C7-C11: 114.2
C8-C7-C16: 106.7
C11-C7-C16: 111.1
C7-C8-N9: 117.6

C=C[C@@H]1OCS[C@@H]2CN(CC(=O)O)CN[C@@H]2[C@@H]1NC:

bond: length (Å)
C1=C2: 1.331
C2-C3: 1.498
C3-O4: 1.429
O4-C5: 1.407
C5-S6: 1.802
S6-C7: 1.817
C7-C8: 1.531
C8-N9: 1.454
N9-C10: 1.434
C10-C11: 1.520
C11=O12: 1.203
C11-O13: 1.349
N9-C14: 1.463
C14-N15: 1.445
N15-C16: 1.455
C16-C17: 1.536
C17-N18: 1.458
N18-C19: 1.455
C17-C3: 1.545
C16-C7: 1.540

angle: value (degrees)
C1-C2-C3: 121.9
C2-C3-O4: 106.7
C2-C3-C17: 113.0
O4-C3-C17: 112.4
C3-O4-C5: 114.8
O4-C5-S6: 112.7
C5-S6-C7: 102.7
S6-C7-C8: 107.0
S6-C7-C16: 115.6
C8-C7-C16: 107.4
C7-C8-N9: 110.3
C8-N9-C10: 114.3
C8-N9-C14: 112.9
C10-N9-C14: 114.4

C=C[C@@H]1Oc2c(C(=O)OC)ccnc2[C@@]1(CN)[C@H](C)CC(=O)O:

bond: length (Å)
C1=C2: 1.332
C2-C3: 1.491
C3-O4: 1.461
O4-C5: 1.346
C5:C6: 1.389
C6-C7: 1.487
C7=O8: 1.207
C7-O9: 1.334
O9-C10: 1.432
C6:C11: 1.401
C11:C12: 1.382
C12:N13: 1.347
N13:C14: 1.319
C14-C15: 1.510
C15-C16: 1.539
C16-N17: 1.459
C15-C18: 1.549
C18-C19: 1.530
C18-C20: 1.526
C20-C21: 1.501
C21=O22: 1.204
C21-O23: 1.351
C15-C3: 1.562
C14:C5: 1.397

angle: value (degrees)
C1-C2-C3: 122.8
C2-C3-O4: 107.0
C2-C3-C15: 117.7
O4-C3-C15: 107.2
C3-O4-C5: 108.1
O4-C5-C6: 127.6
O4-C5-C14: 112.9
C6-C5-C14: 119.4
C5-C6-C7: 126.3
C5-C6-C11: 115.7
C7-C6-C11: 118.0
C6-C7-O8: 123.3
C6-C7-O9: 112.8
O8-C7-O9: 124.0

C=C[C@@H]1Oc2c(C(=O)OC)ccnc2[C@]1(CN)[C@@H](C)CC(=O)O:

bond: length (Å)
C1=C2: 1.331
C2-C3: 1.491
C3-O4: 1.454
O4-C5: 1.346
C5:C6: 1.387
C6-C7: 1.487
C7=O8: 1.207
C7-O9: 1.335
O9-C10: 1.432
C6:C11: 1.402
C11:C12: 1.382
C12:N13: 1.349
N13:C14: 1.319
C14-C15: 1.508
C15-C16: 1.527
C16-N17: 1.462
C15-C18: 1.550
C18-C19: 1.529
C18-C20: 1.534
C20-C21: 1.503
C21=O22: 1.205
C21-O23: 1.347
C15-C3: 1.560
C14:C5: 1.401

angle: value (degrees)
C1-C2-C3: 124.8
C2-C3-O4: 110.2
C2-C3-C15: 118.1
O4-C3-C15: 106.8
C3-O4-C5: 107.1
O4-C5-C6: 127.7
O4-C5-C14: 112.9
C6-C5-C14: 119.4
C5-C6-C7: 126.1
C5-C6-C11: 115.7
C7-C6-C11: 118.2
C6-C7-O8: 123.4
C6-C7-O9: 112.6
O8-C7-O9: 124.0